# Proton affinities (computed, isolated molecules, 298.15 K, ±0.6 kcal/mol)

## CC(=O)Nc1ccccc1OC(C)=O

{"ion_formed": "CC(=O)Oc1ccccc1NC(C)=[OH+]", "atom": "O", "proton_affinity_kcal_per_mol": 219.3}
{"ion_formed": "CC(=O)Nc1ccccc1OC(C)=[OH+]", "atom": "O", "proton_affinity_kcal_per_mol": 209.1}

## CC(=O)Nc1ccccc1S(C)(=O)=O

{"ion_formed": "CC(=[OH+])Nc1ccccc1S(C)(=O)=O", "atom": "O", "proton_affinity_kcal_per_mol": 211.6}

## CC(=O)Nc1ccccc1[N+](=O)[O-]

{"ion_formed": "CC(=[OH+])Nc1ccccc1[N+](=O)[O-]", "atom": "O", "proton_affinity_kcal_per_mol": 207.8}

## CC(=O)Oc1ccccc1Br

{"ion_formed": "CC(=[OH+])Oc1ccccc1Br", "atom": "O", "proton_affinity_kcal_per_mol": 198.4}